Calculated reaction energies (gas phase, 298.15 K, machine-learned potential, ±3 kJ/mol)

{"reaction": "CC(C)CNS(=O)(=O)CC(=O)O + chlorine (ClCl) -> CC(C)CNS(=O)(=O)C(Cl)C(=O)O + hydrogen chloride (Cl)", "reaction_enthalpy_kj_per_mol": -85.4}
{"reaction": "CC(C)CNS(=O)(=O)CC(C)C + methane (C) -> ethane (CC) + CCCS(=O)(=O)NCC(C)C", "reaction_enthalpy_kj_per_mol": 14.1}